Computed conformers of Nc1ccccc1Cc1cncnn1 (gas phase, atoms numbered as in the SMILES, hydrogens last, machine-learned potential, ±0.4 kJ/mol)

conformer,shape,relative energy (kJ/mol)
1,H15-N1-C2-C3 147°; C6-C7-C8-C9 -102°; C7-C8-C9-C10 87°; hydrogen bond N1-H···N14 2.12 Å,0.00
2,H15-N1-C2-C3 164°; C6-C7-C8-C9 114°; C7-C8-C9-C10 -64°,5.90
3,H15-N1-C2-C3 -144°; C6-C7-C8-C9 -85°; C7-C8-C9-C10 -58°,13.27